# Tautomers, computed (gas phase, 298.15 K, machine-learned potential, ±3 kJ/mol)

tautomer A: tautomer B, ΔH (A to B) (kJ/mol), ΔG (A to B) (kJ/mol)
Oc1cc(-c2ccc(Cl)cc2)c(O)o1: O=C1CC(c2ccc(Cl)cc2)C(=O)O1, -131.5, -127.4
O=C1OC(O)=CC1c1ccc(Cl)cc1: O=C1CC(c2ccc(Cl)cc2)C(=O)O1, -83.2, -81.8
O=C1CC(c2ccc(Cl)cc2)=C(O)O1: O=C1CC(c2ccc(Cl)cc2)C(=O)O1, -61.2, -60.3
Oc1cc(-c2ccc(F)cc2)c(O)o1: O=C1CC(c2ccc(F)cc2)C(=O)O1, -132.9, -128.2
O=C1OC(O)=CC1c1ccc(F)cc1: O=C1CC(c2ccc(F)cc2)C(=O)O1, -83.5, -82.0
O=C1CC(c2ccc(F)cc2)=C(O)O1: O=C1CC(c2ccc(F)cc2)C(=O)O1, -62.6, -61.6